Calculated conformers (gas phase, atoms numbered as in the SMILES, hydrogens last, from a machine-learned potential, ±0.1 kcal/mol)

COC(=O)S[C@@]12CC[C@@H](CC(=O)[C@H]3CCNCN3)CC[C@H]1CC2:

{"conformer": "1", "shape": "C1-O2-C3-O4 0°; O2-C3-S5-C6 179°; C3-S5-C6-C7 71°; C8-C9-C10-C11 -168°; C9-C10-C11-O12 14°; C11 on C13 equatorial", "energy_above_the_lowest_kcal_per_mol": 0.00}
{"conformer": "2", "shape": "C1-O2-C3-O4 0°; O2-C3-S5-C6 178°; C3-S5-C6-C7 72°; C8-C9-C10-C11 -167°; C9-C10-C11-O12 -98°", "energy_above_the_lowest_kcal_per_mol": 6.07}
{"conformer": "3", "shape": "C1-O2-C3-O4 -179°; O2-C3-S5-C6 -180°; C3-S5-C6-C7 71°; C8-C9-C10-C11 63°; C9-C10-C11-O12 5°; C11 on C13 equatorial", "energy_above_the_lowest_kcal_per_mol": 6.08}
{"conformer": "4", "shape": "C1-O2-C3-O4 0°; O2-C3-S5-C6 -1°; C3-S5-C6-C7 67°; C8-C9-C10-C11 -71°; C9-C10-C11-O12 -1°; C11 on C13 equatorial", "energy_above_the_lowest_kcal_per_mol": 8.36}

COC(=O)S[C@@]12CC[C@H](CC(=O)[C@@H]3CCNCN3)CC[C@H]1CC2:

{"conformer": "1", "shape": "C1-O2-C3-O4 -1°; O2-C3-S5-C6 179°; C3-S5-C6-C7 71°; C8-C9-C10-C11 63°; C9-C10-C11-O12 29°; C11 on C13 equatorial", "energy_above_the_lowest_kcal_per_mol": 0.00}
{"conformer": "2", "shape": "C1-O2-C3-O4 1°; O2-C3-S5-C6 -3°; C3-S5-C6-C7 71°; C8-C9-C10-C11 62°; C9-C10-C11-O12 26°; C11 on C13 equatorial", "energy_above_the_lowest_kcal_per_mol": 2.27}
{"conformer": "3", "shape": "C1-O2-C3-O4 0°; O2-C3-S5-C6 179°; C3-S5-C6-C7 67°; C8-C9-C10-C11 175°; C9-C10-C11-O12 111°; C11 on C13 equatorial", "energy_above_the_lowest_kcal_per_mol": 2.39}
{"conformer": "4", "shape": "C1-O2-C3-O4 0°; O2-C3-S5-C6 180°; C3-S5-C6-C7 69°; C8-C9-C10-C11 -58°; C9-C10-C11-O12 -8°; hydrogen bond N18-H···O12 2.15 Å", "energy_above_the_lowest_kcal_per_mol": 3.90}
{"conformer": "5", "shape": "C1-O2-C3-O4 0°; O2-C3-S5-C6 179°; C3-S5-C6-C7 72°; C8-C9-C10-C11 164°; C9-C10-C11-O12 -10°", "energy_above_the_lowest_kcal_per_mol": 4.09}

O=C(CO)OC(=O)CC1CCC1:

{"conformer": "1", "shape": "O1-C2-C3-O4 6°; C2-C3-O4-H15 -7°; O1-C2-O5-C6 174°; C2-O5-C6-O7 -6°; O5-C6-C8-C9 175°; hydrogen bond O4-H···O1 2.05 Å", "energy_above_the_lowest_kcal_per_mol": 0.00}
{"conformer": "2", "shape": "O1-C2-C3-O4 161°; C2-C3-O4-H15 83°; O1-C2-O5-C6 135°; C2-O5-C6-O7 -8°; O5-C6-C8-C9 -74°; hydrogen bond O4-H···O7 2.14 Å", "energy_above_the_lowest_kcal_per_mol": 0.05}
{"conformer": "3", "shape": "O1-C2-C3-O4 -164°; C2-C3-O4-H15 -82°; O1-C2-O5-C6 -132°; C2-O5-C6-O7 7°; O5-C6-C8-C9 173°; hydrogen bond O4-H···O7 2.14 Å", "energy_above_the_lowest_kcal_per_mol": 0.21}
{"conformer": "4", "shape": "O1-C2-C3-O4 164°; C2-C3-O4-H15 82°; O1-C2-O5-C6 133°; C2-O5-C6-O7 -8°; O5-C6-C8-C9 171°; hydrogen bond O4-H···O7 2.14 Å", "energy_above_the_lowest_kcal_per_mol": 0.35}
{"conformer": "5", "shape": "O1-C2-C3-O4 0°; C2-C3-O4-H15 0°; O1-C2-O5-C6 -10°; C2-O5-C6-O7 147°; O5-C6-C8-C9 -159°; hydrogen bond O4-H···O1 2.10 Å", "energy_above_the_lowest_kcal_per_mol": 0.48}

CN(C)[C@@H]1CCC(=O)[C@@H](Br)C1:

{"conformer": "1", "shape": "C1-N2-C4-C5 -161°", "energy_above_the_lowest_kcal_per_mol": 0.00}
{"conformer": "2", "shape": "C1-N2-C4-C5 -59°", "energy_above_the_lowest_kcal_per_mol": 0.14}
{"conformer": "3", "shape": "C1-N2-C4-C5 -56°", "energy_above_the_lowest_kcal_per_mol": 0.41}
{"conformer": "4", "shape": "C1-N2-C4-C5 51°", "energy_above_the_lowest_kcal_per_mol": 3.47}

CN(C)[C@@H]1CCC(=O)[C@H](Br)C1:

{"conformer": "1", "shape": "C1-N2-C4-C5 -161°", "energy_above_the_lowest_kcal_per_mol": 0.00}
{"conformer": "2", "shape": "C1-N2-C4-C5 55°", "energy_above_the_lowest_kcal_per_mol": 0.25}
{"conformer": "3", "shape": "C1-N2-C4-C5 48°", "energy_above_the_lowest_kcal_per_mol": 2.23}
{"conformer": "4", "shape": "C1-N2-C4-C5 -178°", "energy_above_the_lowest_kcal_per_mol": 2.50}
{"conformer": "5", "shape": "C1-N2-C4-C5 -59°", "energy_above_the_lowest_kcal_per_mol": 2.64}

CP(C)c1ccnc(C(=O)OCCN)n1:

{"conformer": "1", "shape": "C1-P2-C4-C5 36°; N7-C8-C9-O10 -150°; C8-C9-O11-C12 -177°; C9-O11-C12-C13 178°; O11-C12-C13-N14 -64°", "energy_above_the_lowest_kcal_per_mol": 0.00}
{"conformer": "2", "shape": "C1-P2-C4-C5 -36°; N7-C8-C9-O10 157°; C8-C9-O11-C12 177°; C9-O11-C12-C13 -172°; O11-C12-C13-N14 60°", "energy_above_the_lowest_kcal_per_mol": 0.13}
{"conformer": "3", "shape": "C1-P2-C4-C5 -35°; N7-C8-C9-O10 137°; C8-C9-O11-C12 173°; C9-O11-C12-C13 -84°; O11-C12-C13-N14 -57°", "energy_above_the_lowest_kcal_per_mol": 0.38}
{"conformer": "4", "shape": "C1-P2-C4-C5 61°; N7-C8-C9-O10 27°; C8-C9-O11-C12 -176°; C9-O11-C12-C13 177°; O11-C12-C13-N14 -62°", "energy_above_the_lowest_kcal_per_mol": 0.47}
{"conformer": "5", "shape": "C1-P2-C4-C5 -127°; N7-C8-C9-O10 -24°; C8-C9-O11-C12 178°; C9-O11-C12-C13 -172°; O11-C12-C13-N14 60°", "energy_above_the_lowest_kcal_per_mol": 0.71}